Calculated proton affinities (gas phase, 298.15 K, from a machine-learned potential, ±1.8 kJ/mol)

CC(C)c1ccc(N(C)C)nn1

| ion formed | atom | proton affinity (kJ/mol) |
| --- | --- | --- |
| CC(C)c1ccc(N(C)C)n[nH+]1 | N | 996 |
| CC(C)c1ccc(N(C)C)[nH+]n1 | N | 994 |
| CC(C)c1ccc([NH+](C)C)nn1 | N | 923 |

CC(=S)C1CO1

| ion formed | atom | proton affinity (kJ/mol) |
| --- | --- | --- |
| CC(=[SH+])C1CO1 | S | 845 |
| CC(=S)C1C[OH+]1 | O | 816 |

Nc1cscc1Cl

| ion formed | atom | proton affinity (kJ/mol) |
| --- | --- | --- |
| [NH3+]c1cscc1Cl | N | 864 |